Calculated geometry and vibrations (gas phase, Å, at the energy minimum):

**C1CC(CO[C@@H]2CC[C@H]3CSCC[C@@]34NCNC[C@@H]4C2)CCN1, C18H33N3OS**

56
C18H33N3OS
H 2.9752 1.9817 3.5242
H -5.6376 -4.7006 -0.4893
H -2.8382 -3.4569 -2.3507
H -5.2556 -2.8779 0.9237
N -4.8145 -4.1423 -0.6693
H -0.1242 -3.0044 -1.2095
C 1.1228 1.4513 -0.7332
H -4.1102 -5.5339 -2.0465
H 3.1786 0.0491 2.3521
H -0.1814 3.1930 1.0497
N 1.7047 3.2802 -2.2522
C 0.7240 2.2182 -1.9944
H 2.1696 5.1463 1.0802
C -0.9217 -2.4201 -0.7320
H 1.9647 0.8145 -1.0182
C 0.6120 -0.8457 0.1572
H -3.4262 -5.7398 -0.4271
H -2.9151 -2.0181 1.1525
H -0.2653 2.6655 -1.8673
H -4.1105 -4.1605 1.3408
O -0.4170 -1.7877 0.4259
H 0.9712 1.5329 2.1285
H -0.6923 0.3415 -1.0493
H 3.2315 0.2488 0.6214
C -2.5459 -4.1352 -1.5443
H 1.2083 -1.2101 -0.6926
H 1.7780 3.4671 -3.2424
C 1.4910 -0.8254 1.3997
C 1.6967 2.4087 0.3219
C 2.5578 0.2696 1.4810
H -1.7380 -4.7690 -1.9166
H 0.4912 4.0817 -0.3282
H 1.9578 -1.8086 1.4799
H 0.8249 -0.7268 2.2612
H -1.2743 -1.6799 -1.4623
C -3.2362 -2.5344 0.2483
H -1.7023 -4.0172 0.4216
H -0.5386 0.9276 0.5918
N 2.9840 2.8707 -0.2473
C 1.3271 4.6320 1.5465
H 3.7313 3.6860 -2.0033
C 1.9479 1.6647 1.6532
H 0.5823 5.3963 1.7645
C 3.0106 2.9275 -1.7037
C 0.0260 0.5078 -0.2430
H 0.6528 1.5006 -2.8208
C -4.4086 -3.4528 0.5507
C 2.7585 2.5325 2.6088
H 3.7095 2.8226 2.1608
C 0.7389 3.5840 0.6089
H 3.1972 3.7903 0.1100
C -2.0711 -3.3233 -0.3422
C -3.7445 -4.9940 -1.1734
H 3.3716 1.9656 -2.0891
H -3.5589 -1.7792 -0.4745
S 1.8306 3.9855 3.1574

Vibrational wavenumbers, cm⁻¹: 14, 23, 36, 79, 93, 105, 130, 135, 170, 181, 208, 213, 248, 253, 258, 282, 292, 309, 323, 338, 349, 364, 373, 402, 422, 425, 446, 460, 470, 490, 504, 526, 552, 566, 588, 605, 642, 684, 710, 766, 786, 801, 802, 818, 825, 832, 839, 866, 903, 907, 913, 923, 942, 948, 966, 977, 993, 1004, 1012, 1016, 1038, 1047, 1060, 1069, 1076, 1082, 1095, 1113, 1120, 1128, 1138, 1144, 1146, 1152, 1159, 1163, 1170, 1174, 1180, 1184, 1189, 1221, 1228, 1233, 1246, 1250, 1256, 1266, 1277, 1293, 1300, 1305, 1307, 1317, 1326, 1338, 1341, 1344, 1346, 1356, 1356, 1367, 1374, 1387, 1392, 1395, 1400, 1407, 1414, 1420, 1430, 1433, 1442, 1464, 1472, 1477, 1477, 1481, 1488, 1490, 1492, 1502, 1505, 1506, 1511, 1514, 1520, 1527, 1538, 2930, 2933, 2954, 2963, 2968, 2982, 2999, 3015, 3021, 3023, 3024, 3029, 3030, 3034, 3034, 3037, 3040, 3046, 3052, 3072, 3075, 3080, 3081, 3084, 3084, 3098, 3098, 3099, 3103, 3104, 3533, 3542, 3555
Zero-point energy: 1340.9 kJ/mol
Entropy at 298.15 K (vibrations below 60 cm^-1 counted as 60): 621.0 J/(mol K)
Rotational constants (GHz): 0.471, 0.098, 0.092

**CN(C)/C=C\CC1CC1, C8H15N**

24
C8H15N
H 0.0860 1.2610 3.4552
H 1.7929 -2.0079 -0.7308
H 2.3774 0.2668 -0.4606
C -1.1542 -0.2646 1.5453
C -0.3762 1.7623 2.5952
H -0.2899 -2.2996 -2.0908
C 1.4259 -0.0433 -0.0477
N -0.3611 0.9375 1.4018
H -1.8289 -0.4021 -2.4812
H -1.3347 -0.7172 0.5755
H 0.2449 -0.7011 -3.8927
H 1.4365 1.7903 0.9073
H -2.1154 0.0076 1.9782
C 0.3635 -0.3614 -2.8754
C -0.8713 -0.1827 -2.0335
H 0.1601 2.6896 2.4077
C 0.8660 0.8819 0.7545
H -1.4054 2.0063 2.8526
C 0.0648 -1.3290 -1.7675
H 1.1642 0.3456 -2.7165
H -0.8647 0.6399 -1.3327
H -0.6776 -1.0026 2.2027
C 0.9242 -1.3817 -0.5159
H 0.3730 -1.8956 0.2694

Vibrational wavenumbers, cm⁻¹: 46, 89, 106, 165, 222, 232, 262, 301, 324, 374, 410, 460, 600, 680, 741, 779, 797, 815, 841, 875, 945, 966, 1009, 1048, 1054, 1083, 1087, 1095, 1128, 1133, 1146, 1176, 1205, 1235, 1238, 1288, 1304, 1346, 1399, 1404, 1448, 1454, 1466, 1486, 1493, 1504, 1508, 1515, 1525, 1533, 1700, 2975, 2978, 3042, 3083, 3090, 3099, 3131, 3140, 3144, 3150, 3152, 3153, 3174, 3227, 3240
Zero-point energy: 573.1 kJ/mol
Entropy at 298.15 K (vibrations below 60 cm^-1 counted as 60): 409.0 J/(mol K)
Rotational constants (GHz): 3.124, 0.923, 0.881

**Oc1cc([C@@H]2CO2)no1, C5H5NO3**

14
C5H5NO3
O 1.7086 -0.4017 2.7955
H -1.3849 1.4948 -2.7454
C 0.1641 0.2145 1.0039
C 1.1136 -0.5348 1.6128
H -0.5536 2.0359 -1.1943
C -1.1043 1.2698 -1.7252
H -0.3398 1.0867 1.3722
O -2.1017 0.6006 -0.9551
H 2.3261 -1.1305 2.9132
O 1.4814 -1.5757 0.8623
N 0.7308 -1.5431 -0.3312
H -1.0832 -0.9078 -2.0622
C -0.0260 -0.4800 -0.2194
C -0.9312 -0.1287 -1.3269

Vibrational wavenumbers, cm⁻¹: 68, 140, 153, 295, 308, 378, 461, 470, 619, 679, 718, 745, 775, 861, 902, 924, 990, 1011, 1032, 1101, 1159, 1168, 1178, 1218, 1271, 1382, 1396, 1514, 1524, 1566, 1700, 3116, 3173, 3215, 3300, 3816
Zero-point energy: 265.1 kJ/mol
Entropy at 298.15 K (vibrations below 60 cm^-1 counted as 60): 362.9 J/(mol K)
Rotational constants (GHz): 4.763, 1.020, 0.891